Conformers (calculated, isolated molecules, atoms numbered as in the SMILES, hydrogens last, ±0.004 eV)

**Cc1ccc2c(NC(=O)N[C@@H]3C[C@@H]([Si](C)(C)C)C3)ccnc2c1**

conformer: shape | ΔE (eV)
- 1: C5-C6-N7-C8 -152°; C6-N7-C8-O9 -169°; N7-C8-N10-C11 170°; C8-N10-C11-C12 -84°; C12-C13-Si14-C15 -69° | 0.000
- 2: C5-C6-N7-C8 -176°; C6-N7-C8-O9 0°; N7-C8-N10-C11 -8°; C8-N10-C11-C12 -71°; C12-C13-Si14-C15 170° | 0.002
- 3: C5-C6-N7-C8 178°; C6-N7-C8-O9 0°; N7-C8-N10-C11 -14°; C8-N10-C11-C12 -67°; C12-C13-Si14-C15 -72° | 0.002
- 4: C5-C6-N7-C8 179°; C6-N7-C8-O9 1°; N7-C8-N10-C11 172°; C8-N10-C11-C12 -87°; C12-C13-Si14-C15 -69° | 0.006
- 5: C5-C6-N7-C8 -171°; C6-N7-C8-O9 -1°; N7-C8-N10-C11 18°; C8-N10-C11-C12 -84°; C12-C13-Si14-C15 -65° | 0.065

**C(=N\c1ccccc1)/n1nc2c(n1)CCCC2**

- 1: C1-N2-C3-C4 -44°; N2-C1-N9-N10 178° | 0.000
- 2: C1-N2-C3-C4 -137°; N2-C1-N9-N10 3° | 0.001

**c1n[nH]c2c1CCCCCC2**

conformer: shape; ΔE (eV)
- 1: differs in other angles; 0.000
- 2: differs in other angles; 0.100
- 3: differs in other angles; 0.158

**CO[C@H]1CC[C@H](C=O)C[C@@H]1C(C)(C)C**

conformer: shape | ΔE (eV)
- 1: C1-O2-C3-C4 79°; C5-C6-C7-O8 -2°; C9-C10-C11-C12 155°; O2 on C3 equatorial; C7 on C6 equatorial; C11 on C10 equatorial | 0.000
- 2: C1-O2-C3-C4 67°; C5-C6-C7-O8 -5°; C9-C10-C11-C12 166° | 0.085
- 3: C1-O2-C3-C4 69°; C5-C6-C7-O8 -126°; C9-C10-C11-C12 -72° | 0.105
- 4: C1-O2-C3-C4 81°; C5-C6-C7-O8 130°; C9-C10-C11-C12 -54° | 0.135